Proton affinities, computed (isolated molecules, 298.15 K, machine-learned potential, ±2 kJ/mol)

O=C(C1CC1)C(F)(F)F:

ion formed: atom; proton affinity (kJ/mol)
[OH+]=C(C1CC1)C(F)(F)F: O; 779

C#CC(CCC#N)=NO:

C#CC(CCC#N)=[NH+]O: N; 852
C#CC(CCC#[NH+])=NO: N; 800
C#CC(CCC#N)=N[OH2+]: O; 769

CC(C)(C)c1ccc2ccc(N)cc2n1:

CC(C)(C)c1ccc2ccc(N)cc2[nH+]1: N; 1008
CC(C)(C)c1ccc2ccc([NH3+])cc2n1: N; 889

O=C(Br)CCl:

[OH+]=C(Br)CCl: O; 732

CN(C)c1ccc(C(C)(C)C)nn1:

CN(C)c1ccc(C(C)(C)C)[nH+]n1: N; 1002
CN(C)c1ccc(C(C)(C)C)n[nH+]1: N; 997
C[NH+](C)c1ccc(C(C)(C)C)nn1: N; 925